Conformers, calculated (isolated molecules, atoms numbered as in the SMILES, hydrogens last, ±0.4 kJ/mol)

C#C[C@@H]1O[C@H]1NC(C)=O

conformer: shape, energy above the lowest (kJ/mol)
1: O4-C5-N6-C7 -130°; C5-N6-C7-C8 175°, 0.0
2: O4-C5-N6-C7 -90°; C5-N6-C7-C8 -12°, 3.8

OC/C=C\C(F)F

1: H8-O1-C2-C3 -67°; O1-C2-C3-C4 -1°; C3-C4-C5-F6 73°, 0.0
2: H8-O1-C2-C3 -59°; O1-C2-C3-C4 126°; C3-C4-C5-F6 117°, 2.9
3: H8-O1-C2-C3 -63°; O1-C2-C3-C4 98°; C3-C4-C5-F6 -57°, 4.1

Fc1ccc(CO/C=C/c2cccs2)cc1

1: C4-C5-C6-O7 -150°; C5-C6-O7-C8 75°; C6-O7-C8-C9 -4°; C8-C9-C10-C11 174°, 0.0
2: C4-C5-C6-O7 149°; C5-C6-O7-C8 -72°; C6-O7-C8-C9 1°; C8-C9-C10-C11 -175°, 0.1
3: C4-C5-C6-O7 89°; C5-C6-O7-C8 180°; C6-O7-C8-C9 0°; C8-C9-C10-C11 -179°, 0.5
4: C4-C5-C6-O7 36°; C5-C6-O7-C8 75°; C6-O7-C8-C9 -3°; C8-C9-C10-C11 4°, 4.5
5: C4-C5-C6-O7 88°; C5-C6-O7-C8 -180°; C6-O7-C8-C9 0°; C8-C9-C10-C11 0°, 4.7

Fc1ccc(CO/C=C\c2cccs2)cc1

1: C4-C5-C6-O7 37°; C5-C6-O7-C8 68°; C6-O7-C8-C9 -156°; C8-C9-C10-C11 178°, 0.0
2: C4-C5-C6-O7 26°; C5-C6-O7-C8 70°; C6-O7-C8-C9 -158°; C8-C9-C10-C11 -7°, 4.0
3: C4-C5-C6-O7 -154°; C5-C6-O7-C8 69°; C6-O7-C8-C9 -156°; C8-C9-C10-C11 -9°, 4.1
4: C4-C5-C6-O7 128°; C5-C6-O7-C8 175°; C6-O7-C8-C9 179°; C8-C9-C10-C11 1°, 7.2
5: C4-C5-C6-O7 69°; C5-C6-O7-C8 180°; C6-O7-C8-C9 175°; C8-C9-C10-C11 1°, 7.3

C=C[C@@H](CO)O/C=C/CC(=O)O

1: C1-C2-C3-C4 113°; C2-C3-C4-O5 180°; C3-C4-O5-H19 -54°; C2-C3-O6-C7 77°; C3-O6-C7-C8 1°, 0.0
2: C1-C2-C3-C4 115°; C2-C3-C4-O5 179°; C3-C4-O5-H19 -53°; C2-C3-O6-C7 69°; C3-O6-C7-C8 -176°, 3.8
3: C1-C2-C3-C4 117°; C2-C3-C4-O5 61°; C3-C4-O5-H19 57°; C2-C3-O6-C7 75°; C3-O6-C7-C8 3°, 4.1
4: C1-C2-C3-C4 119°; C2-C3-C4-O5 59°; C3-C4-O5-H19 58°; C2-C3-O6-C7 158°; C3-O6-C7-C8 -1°, 7.8
5: C1-C2-C3-C4 119°; C2-C3-C4-O5 179°; C3-C4-O5-H19 -52°; C2-C3-O6-C7 73°; C3-O6-C7-C8 -173°, 7.9

C=C[C@@H](CO)O/C=C\CC(=O)O

1: C1-C2-C3-C4 118°; C2-C3-C4-O5 -177°; C3-C4-O5-H19 -77°; C2-C3-O6-C7 70°; C3-O6-C7-C8 136°; hydrogen bond O5-H···O11 1.99 Å; hydrogen bond O12-H···O5 2.13 Å, 0.0
2: C1-C2-C3-C4 107°; C2-C3-C4-O5 179°; C3-C4-O5-H19 -82°; C2-C3-O6-C7 152°; C3-O6-C7-C8 156°; hydrogen bond O5-H···O11 1.95 Å, 0.2
3: C1-C2-C3-C4 119°; C2-C3-C4-O5 56°; C3-C4-O5-H19 79°; C2-C3-O6-C7 164°; C3-O6-C7-C8 150°; hydrogen bond O5-H···O11 1.94 Å, 5.2
4: C1-C2-C3-C4 116°; C2-C3-C4-O5 179°; C3-C4-O5-H19 -53°; C2-C3-O6-C7 71°; C3-O6-C7-C8 -169°, 10.1
5: C1-C2-C3-C4 107°; C2-C3-C4-O5 -64°; C3-C4-O5-H19 59°; C2-C3-O6-C7 70°; C3-O6-C7-C8 -177°, 18.7